# Computed acidities of CS(=O)(=O)CC(F)F (isolated molecules, 298.15 K, ±0.02 eV)

ion formed,atom,deprotonation enthalpy (eV)
CS(=O)(=O)[CH-]C(F)F,C,15.152
[CH2-]S(=O)(=O)CC(F)F,C,15.580